Reaction thermochemistry, computed (isolated molecules, 298.15 K, from a machine-learned potential, ±0.6 kcal/mol)

reaction: type, reaction enthalpy (kcal/mol)
O=CCNc1ccccc1 + [H][H] = OCCNc1ccccc1: hydrogenation of the C=O bond, -17.3
C[SiH2]OCBr + N = C[SiH2]OCN + Br: exchange of bromine for amino, 0.0
COS(=O)(=O)OC[Si](C)(C)C + O = CO + C[Si](C)(C)COS(=O)(=O)O: hydrolysis of the sulfonate or sulfate, 5.6
C=CN1CCC(C=O)CC1=O + Br = O=CC1CCN(CCBr)C(=O)C1: addition of hydrogen bromide to the C=C bond, -14.3